Distorted molecules: calculated positions (Å), displacements from the relaxed shape (Å), forces (eV/Å, ±0.009) and work on the way back, half of force times distance (eV); atoms in the order of the SMILES, hydrogens last

CC(C)(C)/C=C\C=C/CF

{"atoms": ["C", "C", "C", "C", "C", "C", "C", "C", "C", "F", "H", "H", "H", "H", "H", "H", "H", "H", "H", "H", "H", "H", "H", "H", "H"],
 "positions": [[-1.77, -2.15, 1.17], [-1.08, -0.83, 0.83], [-0.43, -0.29, 2.11], [-2.14, 0.16, 0.32], [-0.04, -1.11, -0.24], [0.82, -0.27, -0.85], [1.09, 1.07, -0.77], [1.83, 1.97, -1.24], [2.83, 1.58, -2.27], [2.77, 2.48, -3.33], [-1.06, -2.88, 1.54], [-2.26, -2.57, 0.28], [-2.54, -1.99, 1.93], [0.3, -1.0, 2.5], [-1.19, -0.14, 2.88], [0.09, 0.65, 1.95], [-2.9, 0.3, 1.09], [-2.62, -0.23, -0.57], [-1.72, 1.13, 0.08], [0.02, -2.14, -0.55], [1.47, -0.71, -1.58], [0.31, 1.62, 0.11], [1.84, 3.03, -0.98], [3.84, 1.62, -1.88], [2.65, 0.59, -2.68]],
 "displacements": [[0.0, 0.0, 0.0], [0.0, 0.0, 0.0], [0.0, 0.0, 0.0], [0.0, 0.0, 0.0], [0.0, 0.0, 0.0], [0.0, 0.0, 0.0], [0.13, -0.09, -0.15], [0.0, 0.0, 0.0], [0.0, 0.0, 0.0], [0.0, 0.0, 0.0], [0.0, 0.0, 0.0], [0.0, 0.0, 0.0], [0.0, 0.0, 0.0], [0.0, 0.0, 0.0], [0.0, 0.0, 0.0], [0.0, 0.0, 0.0], [0.0, 0.0, 0.0], [0.0, 0.0, 0.0], [0.0, 0.0, 0.0], [0.0, 0.0, 0.0], [0.0, 0.0, 0.0], [0.0, 0.0, 0.0], [0.0, 0.0, 0.0], [0.0, 0.0, 0.0], [0.0, 0.0, 0.0]],
 "forces": [[0.03, -0.01, -0.01], [-0.04, 0.03, 0.03], [0.02, 0.04, 0.02], [0.0, 0.02, -0.01], [-0.14, 0.32, 0.22], [0.95, -3.08, -1.69], [-7.09, 2.56, 7.39], [3.92, 2.16, -3.22], [0.51, 0.49, -0.28], [0.05, 0.01, -0.12], [-0.01, 0.0, 0.0], [-0.02, -0.01, -0.01], [0.01, 0.0, 0.0], [0.01, -0.02, 0.01], [0.0, -0.02, -0.01], [-0.01, -0.01, -0.03], [0.0, -0.02, 0.0], [-0.01, -0.01, -0.01], [0.03, -0.01, 0.01], [0.04, 0.08, -0.03], [-0.08, -0.77, -0.13], [2.04, -1.52, -2.32], [-0.26, -0.23, 0.2], [0.07, -0.02, -0.04], [-0.01, -0.01, 0.02]],
 "work": [[0.0], [0.0], [0.0], [0.0], [0.0], [0.0], [1.13], [0.0], [0.0], [0.0], [0.0], [0.0], [0.0], [0.0], [0.0], [0.0], [0.0], [0.0], [0.0], [0.0], [0.0], [0.0], [0.0], [0.0], [0.0]]}

Sum of the work: 1.13 eV. Energy above the relaxed shape: 1.26 eV

C#CCc1ncccc1CC(C)=O

{"atoms": ["C", "C", "C", "C", "N", "C", "C", "C", "C", "C", "C", "C", "O", "H", "H", "H", "H", "H", "H", "H", "H", "H", "H", "H"],
 "positions": [[1.93, -2.77, 0.29], [1.92, -1.74, 0.71], [1.73, -0.31, 0.86], [0.44, 0.11, 1.42], [0.19, 0.6, 2.64], [-0.95, 0.93, 3.07], [-2.08, 0.95, 2.21], [-1.97, 0.46, 0.92], [-0.77, 0.11, 0.31], [-0.47, -0.38, -0.84], [0.04, 0.75, -1.87], [0.22, 0.54, -3.38], [0.56, 1.94, -1.48], [2.11, -3.9, 0.14], [2.45, 0.02, 1.76], [2.2, 0.4, 0.08], [-1.02, 1.04, 4.12], [-3.07, 1.1, 2.73], [-2.78, 0.39, 0.24], [-1.48, -0.52, -1.45], [0.13, -1.16, -1.23], [0.68, 1.22, -3.87], [0.45, -0.48, -3.55], [-0.82, 0.39, -3.81]],
 "displacements": [[-0.11, 0.04, -0.08], [-0.01, -0.11, 0.08], [-0.05, -0.1, -0.08], [0.07, -0.06, 0.08], [-0.04, 0.06, 0.03], [0.04, 0.04, 0.04], [0.03, 0.07, 0.0], [-0.02, -0.02, 0.03], [-0.08, -0.01, -0.12], [0.03, -0.09, 0.16], [-0.12, -0.02, 0.01], [0.04, 0.07, -0.03], [-0.07, 0.16, -0.06], [-0.03, -0.06, -0.03], [0.02, -0.03, -0.01], [0.11, 0.01, 0.0], [0.05, -0.16, 0.06], [0.01, -0.07, 0.14], [0.02, -0.07, 0.03], [-0.02, 0.03, 0.0], [0.01, 0.03, -0.15], [-0.09, 0.0, 0.0], [-0.16, 0.04, -0.03], [0.01, -0.06, -0.07]],
 "forces": [[1.11, -15.17, -4.17], [-0.84, 12.52, 2.97], [4.08, 2.15, 3.54], [-5.38, 1.66, -3.06], [5.75, -2.4, -2.18], [-4.36, 0.43, -1.37], [-0.53, -0.55, 2.33], [1.27, 0.3, -1.06], [2.2, 2.39, 14.42], [-1.77, -0.36, -13.43], [4.32, 6.56, 1.18], [-6.31, -5.21, 3.7], [-3.1, -6.07, -1.12], [-0.57, 2.69, 0.13], [-1.06, -0.79, -1.53], [-1.3, -1.43, 0.44], [-0.42, 0.69, 0.92], [1.12, 0.04, -1.14], [-1.56, 0.06, -0.39], [1.39, -0.36, 1.03], [0.69, -1.2, 1.2], [3.18, 4.11, -2.57], [1.48, -1.0, -0.22], [0.6, 0.95, 0.38]],
 "work": [[0.2], [0.57], [0.35], [0.36], [0.22], [0.11], [0.03], [0.03], [0.97], [1.08], [0.32], [0.36], [0.34], [0.07], [-0.01], [0.08], [0.04], [0.08], [0.02], [0.02], [0.1], [0.14], [0.14], [0.04]]}

Sum of the work: 5.66 eV. Energy above the relaxed shape: 5.81 eV

CN(C)C(=N)CC(C)(C)C

{"atoms": ["C", "N", "C", "C", "N", "C", "C", "C", "C", "C", "H", "H", "H", "H", "H", "H", "H", "H", "H", "H", "H", "H", "H", "H", "H", "H", "H", "H"],
 "positions": [[-0.61, -2.13, 0.92], [0.4, -1.48, 1.19], [1.36, -1.95, 2.22], [1.24, -0.97, 0.13], [2.27, -0.36, 0.53], [0.33, -0.31, -1.23], [-0.67, 1.2, -0.94], [-1.61, 0.93, 0.19], [0.44, 2.28, -0.34], [-0.96, 1.64, -2.13], [-0.46, -3.2, 0.4], [-1.17, -2.57, 1.69], [-1.46, -1.68, 0.15], [1.75, -1.18, 2.52], [0.51, -2.47, 3.07], [1.93, -2.81, 1.91], [2.65, -0.05, -0.57], [0.92, 0.0, -1.87], [-0.43, -0.8, -1.24], [-2.48, 0.06, -0.22], [-2.01, 2.02, 0.54], [-1.44, 0.47, 1.28], [0.81, 1.95, 0.61], [1.39, 2.33, -0.88], [0.05, 3.26, -0.21], [-1.78, 0.85, -2.48], [-1.59, 2.47, -2.07], [-0.33, 1.6, -2.76]],
 "displacements": [[0.1, 0.15, 0.15], [-0.01, -0.06, 0.07], [0.15, -0.01, 0.01], [0.15, -0.25, -0.02], [-0.07, 0.12, 0.2], [0.02, -0.14, -0.2], [-0.24, 0.04, -0.16], [-0.04, -0.06, -0.02], [-0.1, 0.06, -0.07], [0.05, 0.03, -0.01], [-0.08, 0.02, 0.1], [0.09, -0.05, 0.02], [-0.07, 0.1, 0.06], [-0.1, -0.03, -0.08], [-0.03, -0.18, 0.08], [0.07, -0.05, 0.03], [-0.03, -0.17, -0.15], [-0.12, 0.01, -0.04], [-0.03, 0.11, 0.18], [-0.16, -0.23, -0.06], [0.06, 0.07, 0.16], [-0.23, -0.16, 0.1], [-0.16, 0.02, -0.08], [0.03, -0.05, 0.1], [0.03, 0.09, -0.07], [-0.07, -0.03, 0.04], [-0.05, -0.09, -0.06], [-0.11, -0.16, 0.1]],
 "forces": [[-10.53, -8.12, -6.55], [10.98, 5.79, 0.86], [-9.21, -9.19, -0.42], [-5.03, 3.54, -0.45], [3.13, 0.43, -5.23], [2.66, 3.68, 10.5], [9.21, -2.91, 11.21], [-4.21, -0.48, 1.43], [-0.23, -1.78, -0.29], [-14.15, -1.27, 0.01], [0.29, 1.4, 0.13], [-0.92, 0.37, 1.97], [2.19, -0.64, 2.11], [4.71, 7.1, 3.64], [2.81, 1.67, -1.84], [0.53, 0.27, -0.2], [-0.56, -0.33, 4.09], [5.43, 2.06, -6.85], [-8.44, -6.74, -2.11], [1.76, 3.06, 0.97], [-0.05, -2.48, -1.2], [1.12, 0.8, -2.76], [-0.15, -0.39, 1.05], [-0.37, 0.05, -0.76], [-0.5, 0.62, -0.18], [1.16, 1.21, -0.21], [-0.48, 1.98, -0.36], [8.86, 0.28, -8.55]],
 "work": [[1.63], [0.2], [0.65], [0.82], [0.61], [1.28], [2.06], [-0.08], [0.03], [0.37], [-0.01], [0.03], [0.05], [0.49], [0.27], [-0.01], [0.27], [0.18], [0.43], [0.52], [0.18], [0.33], [0.03], [0.04], [-0.03], [0.06], [0.07], [0.94]]}

Sum of the work: 11.41 eV. Energy above the relaxed shape: 11.74 eV